# Enthalpies of homolysis, computed (isolated molecules, 298.15 K, ±0.5 kcal/mol)

## CC(=O)Oc1ccccn1 (2-acetoxypyridine)

bond	radicals formed	enthalpy of homolysis (kcal/mol)
C-C	[CH3] (methyl radical) + O=[C]Oc1ccccn1	92.2
C-O	C[C]=O (acetyl radical) + [O]c1ccccn1	80.5
C-O	CC([O])=O + [c]1ccccn1	98.3
C-H	[CH2]C(=O)Oc1ccccn1 + [H] (hydrogen atom)	98.7
C-H	CC(=O)Oc1[c]cccn1 + [H] (hydrogen atom)	113.9
C-H	CC(=O)Oc1c[c]ccn1 + [H] (hydrogen atom)	112.6
C-H	CC(=O)Oc1cc[c]cn1 + [H] (hydrogen atom)	114.3
C-H	CC(=O)Oc1ccc[c]n1 + [H] (hydrogen atom)	108.3

## CN(C)CCCCC(N)=O

bond	radicals formed	enthalpy of homolysis (kcal/mol)
C-N	[CH3] (methyl radical) + C[N]CCCCC(N)=O	79.4
C-N	C[N]C + [CH2]CCCC(N)=O	81.0
C-C	[CH2]N(C)C + [CH2]CCC(N)=O	82.8
C-C	[CH2]CN(C)C + [CH2]CC(N)=O	90.8
C-C	[CH2]CCN(C)C + [CH2]C(N)=O	88.0
C-C	[CH2]CCCN(C)C + N[C]=O	89.2
C-N	CN(C)CCCC[C]=O + [NH2] (amino radical)	99.7
C-H	[CH2]N(C)CCCCC(N)=O + [H] (hydrogen atom)	92.7
C-H	CN(C)[CH]CCCC(N)=O + [H] (hydrogen atom)	92.9
C-H	CN(C)C[CH]CCC(N)=O + [H] (hydrogen atom)	97.7
C-H	CN(C)CC[CH]CC(N)=O + [H] (hydrogen atom)	96.6
C-H	CN(C)CCC[CH]C(N)=O + [H] (hydrogen atom)	95.1
N-H	CN(C)CCCCC([NH])=O + [H] (hydrogen atom)	113.1

## CC(=O)NC1CC(S)C(=O)O1

bond	radicals formed	enthalpy of homolysis (kcal/mol)
C-C	[CH3] (methyl radical) + O=[C]NC1CC(S)C(=O)O1	89.6
C-N	C[C]=O (acetyl radical) + [NH]C1CC(S)C(=O)O1	96.2
C-N	CC([NH])=O + O=C1O[CH]CC1S	98.1
C-S	CC(=O)NC1C[CH]C(=O)O1 + [SH] (sulfanyl radical)	69.0
C-H	[CH2]C(=O)NC1CC(S)C(=O)O1 + [H] (hydrogen atom)	98.4
N-H	CC(=O)[N]C1CC(S)C(=O)O1 + [H] (hydrogen atom)	108.9
C-H	CC(=O)N[C]1CC(S)C(=O)O1 + [H] (hydrogen atom)	96.4
C-H	CC(=O)NC1[CH]C(S)C(=O)O1 + [H] (hydrogen atom)	99.6
C-H	CC(=O)NC1C[C](S)C(=O)O1 + [H] (hydrogen atom)	85.1
S-H	CC(=O)NC1CC([S])C(=O)O1 + [H] (hydrogen atom)	88.7

## C=C(C)C=CC(C=O)CC#N

bond	radicals formed	enthalpy of homolysis (kcal/mol)
C-C	C=[C]C=CC(C=O)CC#N + [CH3] (methyl radical)	91.8
C-C	C=[C]C + [CH]=CC(C=O)CC#N	114.8
C-C	[CH]=CC(=C)C + N#CC[CH]C=O	93.4
C-C	C=C(C)C=C[CH]CC#N + [CH]=O (formyl radical)	63.5
C-C	C=C(C)C=C[CH]C=O + [CH2]C#N	58.5
C-C	[CH2]C(C=O)C=CC(=C)C + [C]#N	121.0
C-H	[CH]=C(C)C=CC(C=O)CC#N + [H] (hydrogen atom)	112.8
C-H	[CH2]C(=C)C=CC(C=O)CC#N + [H] (hydrogen atom)	91.1
C-H	C=C(C)[C]=CC(C=O)CC#N + [H] (hydrogen atom)	103.1
C-H	C=C(C)C=[C]C(C=O)CC#N + [H] (hydrogen atom)	109.8
C-H	C=C(C)C=C[C](C=O)CC#N + [H] (hydrogen atom)	73.9
C-H	C=C(C)C=CC([C]=O)CC#N + [H] (hydrogen atom)	90.9
C-H	C=C(C)C=CC([CH]C#N)C=O + [H] (hydrogen atom)	93.9